**Calculated geometry and vibrations (isolated molecules, Å, at the energy minimum)**

**Oc1cccc(/C=C/CCl)c1, C9H9ClO**

Frequencies (harmonic, cm-1): 13, 62, 88, 130, 227, 252, 296, 329, 345, 412, 455, 478, 535, 595, 620, 691, 723, 771, 795, 842, 864, 903, 922, 984, 991, 996, 1015, 1094, 1112, 1175, 1183, 1197, 1205, 1277, 1291, 1330, 1343, 1356, 1370, 1489, 1495, 1540, 1646, 1656, 1705, 3088, 3146, 3150, 3170, 3179, 3184, 3200, 3215, 3844
Zero-point energy: 413 kJ/mol
Entropy at 298.15 K (vibrations below 60 cm^-1 counted as 60): 427.4 J/(mol K)
Rotational constants (GHz): 2.239, 0.363, 0.325

20
Oc1cccc(/C=C/CCl)c1 C9H9ClO
O -1.081 -1.846 -2.865
H -1.653 -3.584 -1.087
H -1.356 -3.304 1.367
H -0.095 0.336 -1.724
C -0.884 -1.639 -1.532
C -0.172 -0.291 0.343
C -1.073 -2.508 0.693
H 0.972 4.087 0.597
H -0.410 -1.205 2.267
C 1.453 3.170 0.926
H 0.940 1.978 -0.837
H 0.414 0.966 2.003
H 1.381 3.088 2.006
C -1.245 -2.675 -0.672
C -0.356 -0.458 -1.035
C -0.543 -1.326 1.201
C 0.902 1.971 0.245
Cl 3.197 3.377 0.534
C 0.400 0.930 0.918
H -0.789 -1.070 -3.348

**Oc1cccc(/C=C\CCl)c1, C9H9ClO**

Frequencies (harmonic, cm-1): 43, 65, 127, 147, 231, 260, 310, 364, 415, 434, 469, 489, 536, 588, 659, 693, 716, 758, 789, 817, 897, 904, 942, 962, 989, 996, 1015, 1056, 1098, 1176, 1181, 1198, 1211, 1273, 1290, 1296, 1349, 1360, 1439, 1485, 1500, 1540, 1644, 1656, 1691, 3103, 3154, 3166, 3170, 3183, 3184, 3199, 3214, 3836
Zero-point energy: 414 kJ/mol
Entropy at 298.15 K (vibrations below 60 cm^-1 counted as 60): 418.0 J/(mol K)
Rotational constants (GHz): 1.553, 0.600, 0.449

20
Oc1cccc(/C=C\CCl)c1 C9H9ClO
C 1.164 -0.049 1.421
C -0.490 -1.331 -2.304
H -0.228 2.103 0.584
H -1.438 0.117 0.613
H 2.440 -1.256 -0.593
C -0.018 2.159 1.647
O -2.627 -0.594 -1.654
C 0.578 -0.481 0.142
C 0.857 -1.515 -2.022
C 0.888 1.072 2.103
H 0.387 3.136 1.891
H -0.921 -1.653 -3.240
H 1.386 1.233 3.050
H 1.493 -1.987 -2.756
H -3.075 -0.174 -0.917
C -1.306 -0.734 -1.350
C -0.782 -0.311 -0.134
C 1.391 -1.105 -0.806
Cl -1.613 2.084 2.487
H 1.915 -0.712 1.836